Calculated bonds broken and formed (gas phase, 298.15 K, bond dissociation enthalpies in kJ/mol, machine-learned potential, ±2 kJ/mol):

C=CCOC=CCF + hydrogen chloride (Cl) -> C=CCCl + OC=CCF: ΔH -6.7 kJ/mol
  broken: C-O in C=CCOC=CCF 207.3, Cl-H in hydrogen chloride (Cl) 431.1
  formed: C-Cl in C=CCCl 290.4, O-H in OC=CCF 354.7

C=CCOC=CS + chloromethane (CCl) -> methanethiol (CS) + C=CCOC=CCl: ΔH 12.9 kJ/mol
  broken: S-C in C=CCOC=CS 366.5, C-Cl in chloromethane (CCl) 349.7
  formed: S-C in methanethiol (CS) 311.1, C-Cl in C=CCOC=CCl 392.2

C=CCOC=Cc1ccc(C#N)cc1 + hydrogen ([H][H]) -> C=CCOC=Cc1ccccc1 + hydrogen cyanide (C#N): ΔH -0.1 kJ/mol
  broken: C-C in C=CCOC=Cc1ccc(C#N)cc1 564.9, H-H in hydrogen ([H][H]) 435.4
  formed: C-H in C=CCOC=Cc1ccccc1 472.1, C-H in hydrogen cyanide (C#N) 528.3

C=CCOC=Cc1ccc(C)cc1 + chloromethane (CCl) -> C=CC(C)OC=Cc1ccc(C)cc1 + hydrogen chloride (Cl): ΔH -48.7 kJ/mol
  broken: C-H in C=CCOC=Cc1ccc(C)cc1 345.8, C-Cl in chloromethane (CCl) 349.7
  formed: C-C in C=CC(C)OC=Cc1ccc(C)cc1 313.1, H-Cl in hydrogen chloride (Cl) 431.1

C=CCOC=Cc1ccccc1 + hydrogen chloride (Cl) -> C=CCCl + OC=Cc1ccccc1: ΔH -7.7 kJ/mol
  broken: C-O in C=CCOC=Cc1ccccc1 174.7, Cl-H in hydrogen chloride (Cl) 431.1
  formed: C-Cl in C=CCCl 290.4, O-H in OC=Cc1ccccc1 323.1